Heats of reaction (calculated, gas phase, 298.15 K, ±0.8 kcal/mol):

| reaction | type | reaction enthalpy (kcal/mol) | Gibbs energy of reaction (kcal/mol) | log10 K |
| --- | --- | --- | --- | --- |
| O=Cn1nncc1Cl + Cl -> O=Cn1ccnn1 + ClCl | reverse of the chlorination of the aromatic ring | 21.3 | 20.9 | -15.3 |
| O=Cn1cc([N+](=O)[O-])nn1 + O -> O=Cn1ccnn1 + O[N+](=O)[O-] | reverse of the nitration of the aromatic ring with nitric acid | 21.5 | 20.4 | -14.9 |
| O=Cn1cnc(OC(=O)c2cscc2Br)c1C(Cl)Br + Cl -> O=Cn1cnc(OC(=O)c2cscc2Br)c1CBr + ClCl | reverse of the chlorination of a saturated carbon | 23.8 | 22.8 | -16.7 |
| O=Cn1cnc(OC(=O)c2cscc2Br)c1CCl + Br -> O=Cn1cnc(OC(=O)c2cscc2Br)c1CBr + Cl | reverse of the exchange of bromine for chlorine | -2.8 | -2.5 | 1.9 |